Deprotonation enthalpies of O=C1CCC(Cl)CC1C1CC1, calculated (isolated molecules, 298.15 K, ±2 kJ/mol)

{"ion_formed": "O=C1CCC(Cl)C[C-]1C1CC1", "atom": "C", "deprotonation_enthalpy_kj_per_mol": 1498.6}
{"ion_formed": "O=C1[CH-]CC(Cl)CC1C1CC1", "atom": "C", "deprotonation_enthalpy_kj_per_mol": 1502.5}